Enthalpies of homolysis (computed, gas phase, 298.15 K, some bonds left out, from a machine-learned potential, ±0.6 kcal/mol)

CN(C=CO)Cc1ccc([N+](=O)[O-])cc1

bond: radicals formed | enthalpy of homolysis (kcal/mol)
C-N: C[N]C=CO + [CH2]c1ccc([N+](=O)[O-])cc1 | 47.4
C-N: [CH3] + O=[N+]([O-])c1ccc(C[N]C=CO)cc1 | 59.9
O-H: CN(C=C[O])Cc1ccc([N+](=O)[O-])cc1 + [H] | 70.8
C-H: CN([CH]c1ccc([N+](=O)[O-])cc1)C=CO + [H] | 81.8
C-H: [CH2]N(C=CO)Cc1ccc([N+](=O)[O-])cc1 + [H] | 94.2
C-N: C[N]Cc1ccc([N+](=O)[O-])cc1 + [CH]=CO | 95.2
C-C: [CH2]N(C)C=CO + O=[N+]([O-])c1cc[c]cc1 | 98.4
C-H: CN([C]=CO)Cc1ccc([N+](=O)[O-])cc1 + [H] | 106.4
C-O: [CH]=CN(C)Cc1ccc([N+](=O)[O-])cc1 + [OH] | 109.7
C-H: CN(C=[C]O)Cc1ccc([N+](=O)[O-])cc1 + [H] | 110.9
C-H: CN(C=CO)Cc1[c]cc([N+](=O)[O-])cc1 + [H] | 113.5
C-H: CN(C=CO)Cc1c[c]c([N+](=O)[O-])cc1 + [H] | 115.5

CN(C=COC(F)(F)F)CS(C)=O

C-S: [CH2]N(C)C=COC(F)(F)F + C[S]=O | 45.8
C-S: CN(C=COC(F)(F)F)C[S]=O + [CH3] | 55.2
C-O: CN(C=C[O])CS(C)=O + F[C](F)F | 64.5
C-N: C[N]C=COC(F)(F)F + [CH2]S(C)=O | 66.7
C-N: [CH3] + CS(=O)C[N]C=COC(F)(F)F | 67.2
C-H: CN([CH]S(C)=O)C=COC(F)(F)F + [H] | 91.3
C-H: [CH2]N(C=COC(F)(F)F)CS(C)=O + [H] | 93.4
C-N: C[N]CS(C)=O + [CH]=COC(F)(F)F | 94.5
C-H: [CH2]S(=O)CN(C)C=COC(F)(F)F + [H] | 99.4
C-H: CN([C]=COC(F)(F)F)CS(C)=O + [H] | 106.4
C-O: [CH]=CN(C)CS(C)=O + [O]C(F)(F)F | 108.1
C-H: CN(C=[C]OC(F)(F)F)CS(C)=O + [H] | 112.7
C-F: CN(C=CO[C](F)F)CS(C)=O + [F] | 128.3

CN(C=CP(C)C)CC1CCC1

C-N: C[N]C=CP(C)C + [CH2]C1CCC1 | 68.9
C-P: C[P]C=CN(C)CC1CCC1 + [CH3] | 69.1
C-N: [CH3] + CP(C)C=C[N]CC1CCC1 | 69.4
C-C: [CH2]N(C)C=CP(C)C + [CH]1CCC1 | 81.6
C-P: [CH]=CN(C)CC1CCC1 + C[P]C | 88.7
C-H: CN([CH]C1CCC1)C=CP(C)C + [H] | 90.1
C-H: [CH2]N(C=CP(C)C)CC1CCC1 + [H] | 91.0
C-N: C[N]CC1CCC1 + [CH]=CP(C)C | 97.0
C-H: [CH2]P(C)C=CN(C)CC1CCC1 + [H] | 97.2
C-H: CN(C=CP(C)C)C[C]1CCC1 + [H] | 98.6
C-H: CN(C=CP(C)C)CC1C[CH]C1 + [H] | 100.1
C-H: CN(C=CP(C)C)CC1[CH]CC1 + [H] | 100.4
C-H: CN(C=[C]P(C)C)CC1CCC1 + [H] | 103.1
C-H: CN([C]=CP(C)C)CC1CCC1 + [H] | 105.9